Calculated bond dissociation enthalpies (isolated molecules, 298.15 K, some bonds left out, machine-learned potential, ±0.5 kcal/mol)

N#Cc1cccc(C=CCC=O)c1

bond: radicals formed, bond dissociation enthalpy (kcal/mol)
C-C: [CH2]C=Cc1cccc(C#N)c1 + formyl radical ([CH]=O), 64.1
C-H: N#Cc1cccc(C=C[CH]C=O)c1 + hydrogen atom ([H]), 76.8
C-H: N#Cc1cccc(C=CC[C]=O)c1 + hydrogen atom ([H]), 89.3
C-C: [CH]=Cc1cccc(C#N)c1 + [CH2]C=O, 93.7
C-H: N#Cc1cccc([C]=CCC=O)c1 + hydrogen atom ([H]), 104.6
C-H: N#Cc1cccc(C=[C]CC=O)c1 + hydrogen atom ([H]), 109.5
C-H: N#Cc1cc[c]c(C=CCC=O)c1 + hydrogen atom ([H]), 112.7
C-H: N#Cc1c[c]cc(C=CCC=O)c1 + hydrogen atom ([H]), 113.3
C-H: N#Cc1[c]c(C=CCC=O)ccc1 + hydrogen atom ([H]), 114.3
C-H: N#Cc1[c]ccc(C=CCC=O)c1 + hydrogen atom ([H]), 114.9
C-C: N#Cc1c[c]ccc1 + [CH]=CCC=O, 117.4
C-C: [C]#N + O=CCC=Cc1c[c]ccc1, 133.7

CCCC=CC(C)=O

C-C: ethyl radical ([CH2]C) + [CH2]C=CC(C)=O, 71.9
C-H: CC[CH]C=CC(C)=O + hydrogen atom ([H]), 82.8
C-C: CCCC=C[C]=O + methyl radical ([CH3]), 83.9
C-C: methyl radical ([CH3]) + [CH2]CC=CC(C)=O, 90.2
C-H: [CH2]C(=O)C=CCCC + hydrogen atom ([H]), 96.3
C-C: [CH]=CCCC + acetyl radical (C[C]=O), 96.8
C-H: C[CH]CC=CC(C)=O + hydrogen atom ([H]), 99.0
C-C: [CH2]CC + [CH]=CC(C)=O, 101.3
C-H: [CH2]CCC=CC(C)=O + hydrogen atom ([H]), 101.5
C-H: CCC[C]=CC(C)=O + hydrogen atom ([H]), 107.6
C-H: CCCC=[C]C(C)=O + hydrogen atom ([H]), 109.7

O=C(O)CC1=CCC1

C-C: O=[C]O + [CH2]C1=CCC1, 77.2
C-H: O=C(O)[CH]C1=CCC1 + hydrogen atom ([H]), 80.4
C-H: O=C(O)CC1=C[CH]C1 + hydrogen atom ([H]), 91.6
C-H: O=C(O)CC1=CC[CH]1 + hydrogen atom ([H]), 92.5
C-C: [CH2]C(=O)O + [C]1=CCC1, 99.5
C-O: O=[C]CC1=CCC1 + hydroxyl radical ([OH]), 108.9
O-H: [O]C(=O)CC1=CCC1 + hydrogen atom ([H]), 109.4
C-H: O=C(O)CC1=[C]CC1 + hydrogen atom ([H]), 111.6

COC(O)(C[N+](=O)[O-])OC(F)(F)F

C-N: [CH2]C(O)(OC)OC(F)(F)F + O=[N+][O-], 61.7
C-C: CO[C](O)OC(F)(F)F + [CH2][N+](=O)[O-], 88.8
C-O: methyl radical ([CH3]) + [O]C(O)(C[N+](=O)[O-])OC(F)(F)F, 93.5
C-O: methoxy radical (C[O]) + O=[N+]([O-])C[C](O)OC(F)(F)F, 94.8
C-O: CO[C](O)C[N+](=O)[O-] + [O]C(F)(F)F, 99.2
C-H: [CH2]OC(O)(C[N+](=O)[O-])OC(F)(F)F + hydrogen atom ([H]), 100.0
C-H: COC(O)([CH][N+](=O)[O-])OC(F)(F)F + hydrogen atom ([H]), 102.3
C-O: CO[C](C[N+](=O)[O-])OC(F)(F)F + hydroxyl radical ([OH]), 103.5
C-O: COC([O])(O)C[N+](=O)[O-] + F[C](F)F, 104.4
O-H: COC([O])(C[N+](=O)[O-])OC(F)(F)F + hydrogen atom ([H]), 117.2
C-F: COC(O)(C[N+](=O)[O-])O[C](F)F + fluorine atom ([F]), 126.8

CCc1nccc(Cl)n1

C-C: methyl radical ([CH3]) + [CH2]c1nccc(Cl)n1, 80.4
C-H: C[CH]c1nccc(Cl)n1 + hydrogen atom ([H]), 88.1
C-Cl: CCc1n[c]ccn1 + chlorine atom ([Cl]), 92.0
C-H: [CH2]Cc1nccc(Cl)n1 + hydrogen atom ([H]), 102.3
C-C: ethyl radical ([CH2]C) + Clc1ccn[c]n1, 102.6
C-H: CCc1n[c]cc(Cl)n1 + hydrogen atom ([H]), 107.1
C-H: CCc1nc[c]c(Cl)n1 + hydrogen atom ([H]), 116.0

COCC(O)C(C)=O

C-C: [CH2]OC + CC(=O)[CH]O, 68.5
C-C: COC[CH]O + acetyl radical (C[C]=O), 80.0
C-H: COC[C](O)C(C)=O + hydrogen atom ([H]), 80.8
C-O: methyl radical ([CH3]) + CC(=O)C(O)C[O], 83.8
C-O: methoxy radical (C[O]) + [CH2]C(O)C(C)=O, 85.8
C-C: COCC(O)[C]=O + methyl radical ([CH3]), 86.7
C-O: COC[CH]C(C)=O + hydroxyl radical ([OH]), 89.8
C-H: CO[CH]C(O)C(C)=O + hydrogen atom ([H]), 95.2
C-H: [CH2]C(=O)C(O)COC + hydrogen atom ([H]), 95.8
C-H: [CH2]OCC(O)C(C)=O + hydrogen atom ([H]), 96.6
O-H: COCC([O])C(C)=O + hydrogen atom ([H]), 107.9

COOC(=O)C[Si](C)(C)C

O-O: methoxy radical (C[O]) + C[Si](C)(C)CC([O])=O, 35.9
C-O: methyl radical ([CH3]) + C[Si](C)(C)CC(=O)O[O], 73.8
C-O: CO[O] + C[Si](C)(C)C[C]=O, 77.8
C-Si: [CH2]C(=O)OOC + C[Si](C)C, 91.3
C-Si: COOC(=O)C[Si](C)C + methyl radical ([CH3]), 93.0
C-H: COOC(=O)[CH][Si](C)(C)C + hydrogen atom ([H]), 97.0
C-H: [CH2][Si](C)(C)CC(=O)OOC + hydrogen atom ([H]), 101.4

COC1CCCCC1C=O

C-C: COC1[CH]CCCC1 + formyl radical ([CH]=O), 83.0
C-O: methyl radical ([CH3]) + [O]C1CCCCC1C=O, 83.5
C-O: methoxy radical (C[O]) + O=CC1[CH]CCCC1, 86.6
C-H: COC1CCCC[C]1C=O + hydrogen atom ([H]), 87.4
C-H: COC1CCCCC1[C]=O + hydrogen atom ([H]), 89.1
C-H: CO[C]1CCCCC1C=O + hydrogen atom ([H]), 95.0
C-H: [CH2]OC1CCCCC1C=O + hydrogen atom ([H]), 95.7
C-H: COC1CC[CH]CC1C=O + hydrogen atom ([H]), 99.0
C-H: COC1C[CH]CCC1C=O + hydrogen atom ([H]), 99.2
C-H: COC1[CH]CCCC1C=O + hydrogen atom ([H]), 99.4
C-H: COC1CCC[CH]C1C=O + hydrogen atom ([H]), 99.7